Calculated electron affinities of radicals (gas phase, 298.15 K, machine-learned potential, ±0.6 kcal/mol)

| radical | anion | electron affinity (kcal/mol) |
| --- | --- | --- |
| CN(C)CNC(=O)c1cccc(C[NH])c1 | CN(C)CNC(=O)c1cccc(C[NH-])c1 | 32.4 |
| CSCOC(=O)[C](N)S(C)(=O)=O | CSCOC(=O)[C-](N)S(C)(=O)=O | 50.2 |
| C=CCNS(=O)(=O)[CH]c1ccccc1 | C=CCNS(=O)(=O)[CH-]c1ccccc1 | 52.2 |
| [CH2]S(=O)(=O)C(N)C(=O)OCSC | [CH2-]S(=O)(=O)C(N)C(=O)OCSC | 61.7 |
| CC(COc1ccccc1)OC(=O)[CH]C=O | CC(COc1ccccc1)OC(=O)[CH-]C=O | 70.6 |
| CN(C)C[N]C(=O)c1cccc(CN)c1 | CN(C)C[N-]C(=O)c1cccc(CN)c1 | 70.7 |
| C=CC[N]S(=O)(=O)Cc1ccccc1 | C=CC[N-]S(=O)(=O)Cc1ccccc1 | 72.4 |
| COc1ncncc1C(C)c1cncc2nnc([O])cc12 | COc1ncncc1C(C)c1cncc2nnc([O-])cc12 | 81.3 |
| O=[N+]([O-])c1ccc([S])nn1 | O=[N+]([O-])c1ccc([S-])nn1 | 84.1 |